Computed electron affinities of radicals (isolated molecules, 298.15 K, ±0.03 eV)

radical: anion, electron affinity (eV)
- CS(=O)(=O)c1cccc(C[CH]C#N)c1: CS(=O)(=O)c1cccc(C[CH-]C#N)c1, 2.098
- CS(=O)(=O)c1cccc(C[CH]C(N)=O)c1: CS(=O)(=O)c1cccc(C[CH-]C(N)=O)c1, 2.122
- [CH2]S(=O)(=O)c1cccc(CCC2CC2)c1: [CH2-]S(=O)(=O)c1cccc(CCC2CC2)c1, 2.358
- [CH2]S(=O)(=O)c1cccc(CCC(N)=O)c1: [CH2-]S(=O)(=O)c1cccc(CCC(N)=O)c1, 2.551
- [CH2]S(=O)(=O)c1cccc(CCC#N)c1: [CH2-]S(=O)(=O)c1cccc(CCC#N)c1, 2.560
- CS(=O)(=O)c1cccc(CCC([NH])=O)c1: CS(=O)(=O)c1cccc(CCC([NH-])=O)c1, 3.415